# Reaction thermochemistry, computed (isolated molecules, 298.15 K, from a machine-learned potential, ±2 kJ/mol)

reaction: ΔH (kJ/mol); Gibbs energy of reaction (kJ/mol)
- COC(=O)OCF + water, O ⇌ COC(=O)O + OCF: -1.0; -5.8
- COC(=O)OCF + chlorine, ClCl ⇌ COC(=O)OC(F)Cl + hydrogen chloride, Cl: -117.2; -115.2
- COC(=O)OCF + water, O ⇌ methanol, CO + O=C(O)OCF: 21.0; 16.5
- COC(=O)OCF + chlorine, ClCl ⇌ O=C(OCF)OCCl + hydrogen chloride, Cl: -115.3; -112.9
- COC(=O)OCN + chlorine, ClCl ⇌ NCOC(=O)OCCl + hydrogen chloride, Cl: -118.6; -115.6
- COC(=O)OCN + chlorine, ClCl ⇌ COC(=O)OC(N)Cl + hydrogen chloride, Cl: -124.9; -122.0
- COC(=O)OCN + water, O ⇌ COC(=O)O + NCO: 16.7; 12.4
- COC(=O)OCN + water, O ⇌ methanol, CO + NCOC(=O)O: 18.9; 14.4
- COC(=O)OCO ⇌ COC(=O)OC=O + hydrogen, [H][H]: 61.3; 22.1
- COC(=O)OCO + chlorine, ClCl ⇌ O=C(OCO)OCCl + hydrogen chloride, Cl: -116.1; -113.9
- COC(=O)OCO + water, O ⇌ methanol, CO + O=C(O)OCO: 20.0; 15.4
- COC(=O)OCO + water, O ⇌ COC(=O)O + OCO: 14.4; 9.2
- COC(=O)OCO + chlorine, ClCl ⇌ COC(=O)OC(O)Cl + hydrogen chloride, Cl: -124.8; -122.1
- COC(=O)OCS + water, O ⇌ COC(=O)O + OCS: 11.9; 5.4
- COC(=O)OCS + chlorine, ClCl ⇌ O=C(OCS)OCCl + hydrogen chloride, Cl: -116.6; -113.8
- COC(=O)OCS + chlorine, ClCl ⇌ COC(=O)OC(S)Cl + hydrogen chloride, Cl: -104.4; -103.9
- COC(=O)OCS + water, O ⇌ methanol, CO + O=C(O)OCS: 20.2; 15.6
- COC(=O)OC[SiH3] + chlorine, ClCl ⇌ O=C(OC[SiH3])OCCl + hydrogen chloride, Cl: -117.6; -114.5
- COC(=O)OC[SiH3] + chlorine, ClCl ⇌ COC(=O)OC([SiH3])Cl + hydrogen chloride, Cl: -120.8; -115.4
- COC(=O)OC[SiH3] + water, O ⇌ COC(=O)O + OC[SiH3]: 18.6; 13.5
- COC(=O)OC[SiH3] + water, O ⇌ methanol, CO + O=C(O)OC[SiH3]: 19.6; 14.8
- COCCOC(=O)OC + methane, C ⇌ CCOC(=O)OC + dimethyl ether, COC: 16.2; 8.7
- COCCOC(=O)OC + methane, C ⇌ CCOC + dimethyl carbonate, COC(=O)OC: 15.7; 8.1
- COCCOC(=O)OC + water, O ⇌ COC(=O)O + COCCO: 7.5; 2.2
- COCCOC(=O)OC + chlorine, ClCl ⇌ COCC(Cl)OC(=O)OC + hydrogen chloride, Cl: -125.6; -123.8
- COCCOC(=O)OC + chlorine, ClCl ⇌ COCCOC(=O)OCCl + hydrogen chloride, Cl: -118.2; -115.5
- COCCOC(=O)OC + water, O ⇌ methanol, CO + COCCOC(=O)O: 19.1; 14.0
- COCOC(=O)OC + chlorine, ClCl ⇌ COC(=O)OC(Cl)OC + hydrogen chloride, Cl: -132.3; -129.5
- COCOC(=O)OC + water, O ⇌ COC(=O)O + COCO: 2.0; -2.4
- COCOC(=O)OC + chlorine, ClCl ⇌ COC(=O)OCOCCl + hydrogen chloride, Cl: -129.1; -125.3
- COCOC(=O)OC + water, O ⇌ methanol, CO + COCOC(=O)O: 16.8; 12.3
- NCCOC(=O)OCF + chlorine, ClCl ⇌ NCC(Cl)OC(=O)OCF + hydrogen chloride, Cl: -124.8; -121.5
- NCCOC(=O)OCF + water, O ⇌ ethanolamine, NCCO + O=C(O)OCF: 13.3; 9.0
- NCCOC(=O)OCF + chlorine, ClCl ⇌ NC(Cl)COC(=O)OCF + hydrogen chloride, Cl: -139.6; -136.1
- NCCOC(=O)OCF + methane, C ⇌ CCOC(=O)OCF + methylamine, CN: 19.8; 10.8
- NCCOC(=O)OCF + methane, C ⇌ ethylamine, CCN + COC(=O)OCF: 25.2; 15.9
- NCCOC(=O)OCF + water, O ⇌ NCCOC(=O)O + OCF: -0.7; -6.0
- NCOC(=O)OCF + water, O ⇌ NCOC(=O)O + OCF: -0.8; -6.0
- NCOC(=O)OCF + chlorine, ClCl ⇌ NCOC(=O)OC(F)Cl + hydrogen chloride, Cl: -118.0; -115.9
- NCOC(=O)OCF + water, O ⇌ NCO + O=C(O)OCF: 19.1; 14.3
- NCOC(=O)OCF + chlorine, ClCl ⇌ NC(Cl)OC(=O)OCF + hydrogen chloride, Cl: -120.6; -117.6
- O=C(OCS)OCCl + water, O ⇌ O=C(O)OCS + OCCl: 1.2; -4.5
- O=C(OCS)OCCl + water, O ⇌ O=C(OCO)OCS + hydrogen chloride, Cl: -12.4; -8.6
- O=C(OCS)OCCl + chlorine, ClCl ⇌ O=C(OCS)OC(Cl)Cl + hydrogen chloride, Cl: -102.7; -99.9
- O=C(OCS)OCCl + chlorine, ClCl ⇌ O=C(OCCl)OC(S)Cl + hydrogen chloride, Cl: -102.4; -100.8
- O=C(OCS)OCCl + water, O ⇌ O=C(O)OCCl + OCS: 12.8; 5.7
- C#CCCOC=O + hydrogen peroxide, OO ⇌ C#CCCOC(=O)O + water, O: -340.4; -335.0
- C#CCCOC=O + chlorine, ClCl ⇌ C#CC(Cl)COC=O + hydrogen chloride, Cl: -106.4; -103.4
- C#CCCOC=O + hydrogen, [H][H] ⇌ C=CCCOC=O: -168.9; -132.3
- C#CCCOC=O + methane, C ⇌ ethylacetylene, C#CCC + methyl formate, COC=O: 18.4; 9.9
- C#CCCOC=O + chlorine, ClCl ⇌ C#CCC(Cl)OC=O + hydrogen chloride, Cl: -122.2; -119.5
- C#CCCOC=O + methane, C ⇌ propyne, C#CC + CCOC=O: 4.0; -1.5
- C#CCCOC=O + water, O ⇌ (2-hydroxyethyl)acetylene, C#CCCO + formic acid, O=CO: 12.2; 7.7
- CC(=O)COC=O + chlorine, ClCl ⇌ O=COCC(=O)CCl + hydrogen chloride, Cl: -102.9; -99.4
- CC(=O)COC=O + chlorine, ClCl ⇌ CC(=O)C(Cl)OC=O + hydrogen chloride, Cl: -110.9; -109.4
- CC(=O)COC=O + hydrogen, [H][H] ⇌ CC(O)COC=O: -70.3; -32.3
- CC(=O)COC=O + methanol, CO ⇌ COC(C)(O)COC=O: -47.4; 11.5
- CC(=O)COC=O + hydrogen peroxide, OO ⇌ CC(=O)COC(=O)O + water, O: -339.3; -333.6
- CC(=O)COC=O + methane, C ⇌ acetaldehyde, CC=O + CCOC=O: 26.6; 18.1
- CC(=O)COC=O + methylamine, CN ⇌ CN=C(C)COC=O + water, O: -2.3; 0.4
- CC(=O)COC=O + water, O ⇌ CC(=O)CO + formic acid, O=CO: 1.4; -4.4